# Reaction enthalpies from bond strengths (calculated, isolated molecules, 298.15 K, bond dissociation enthalpies in kcal/mol, ±0.5 kcal/mol)

NC1COC(=O)C1S + chlorine, ClCl -> NC1C(Cl)OC(=O)C1S + hydrogen chloride, Cl; broken C-H in NC1COC(=O)C1S 98.4, Cl-Cl in chlorine, ClCl 57.8; formed C-Cl in NC1C(Cl)OC(=O)C1S 84.2, H-Cl in hydrogen chloride, Cl 103.0; ΔH 156.2 - 187.2 = -31.0 kcal/mol

COc1csnc1C#N + chloromethane, CCl -> methane, C + COc1c(C#N)nsc1Cl; broken H-C in COc1csnc1C#N 118.1, C-Cl in chloromethane, CCl 83.6; formed H-C in methane, C 104.7, C-Cl in COc1c(C#N)nsc1Cl 94.2; ΔH 201.7 - 198.9 = 2.8 kcal/mol

Clc1cn[nH]n1 + hydrogen sulfide, S -> Sc1cn[nH]n1 + hydrogen chloride, Cl; broken C-Cl in Clc1cn[nH]n1 100.4, S-H in hydrogen sulfide, S 90.9; formed C-S in Sc1cn[nH]n1 93.4, Cl-H in hydrogen chloride, Cl 103.0; ΔH 191.3 - 196.4 = -5.1 kcal/mol